Molecules heated until they break, 1.5 ps at each temperature, computed

SMILES,first breaks at (K),bonds broken,pieces
CC12CC3CC(C1)CC(C)(C3)C2,none up to 4000,none,C12H20
O=C(OOP1(OOC(=O)C23CC(F)(C2)C3)=N[PH2]=N[PH2]=N1)C12CC(F)(C1)C2,2500,3 C–C and O–O,"C6H10FN3O4P3, C5H6F and CO2"
BC(F)(F)[SiH2]NNC12CC(C(F)(F)C3CCCCC3)(C1)C2,2500,"B–H, 2 C–C, C–F, C–Si and N–N",C12H18F2N and CH5BF2NSi
O=C(NC(F)(F)C(F)(F)F)C12CC3CC(C(=O)NC(F)(F)C(F)(F)F)(C1)CC(C(=O)NC(F)(F)C(F)(F)F)(C3)C2,3200,"2 C–C, C–F and C–N","C16H15F11N2O2, C2HF4N and CO (carbon monoxide)"

---

SMILES                                                                                                           first breaks at (K)  bonds broken                 pieces
Cc1cccc(C)c1                                                                                                     none up to 4000      none                         C8H10
FC12CC(C=C[SiH]3O[Si](C=CC45CC(F)(C4)C5)(C=CC45CC(F)(C4)C5)O[Si](C=CC45CC(F)(C4)C5)(C=CC45CC(F)(C4)C5)O3)(C1)C2  4000                 12 C–C and 3 C–H             C32H36F4O3Si3, C3H4F and H
FC(F)(c1ccc2c(c1)C1(C(F)(F)C3CC3)c3ccccc3C2c2ccccc21)C1CC1                                                       none up to 4000      none                         C28H22F4
COc1c(C(C)(C)C=O)cc(Br)c(P)c1C=CC(=O)O                                                                           4000                 C–C, C–H and C–O             C12H12BrO3P, CH3, CO (carbon monoxide) and H
O=C(SSNSSC(=O)[N+](=O)[O-])[N+](=O)[O-]                                                                          1800                 C–N and C–S                  CHN2O3S4, NO2 and CO (carbon monoxide)
CONC(=O)NC(=O)C(OOC(=O)OC12CC3CC(CC(C3)C1)C2)(C(F)(F)S)C(F)(F)/C=C/[SiH2]c1ccccc1                                1800                 C–C and O–O                  C11H15O3, C11H10F4OSSi and C3H5N2O3
CNC1COC(C(F)(F)C(=O)[N+](=O)[O-])COC(F)CO1                                                                       2500                 C–C, C–N and N=O             C8H13F3NO3, CO2 (carbon dioxide) and NO
Cc1ccc(OC2COC(Oc3ccc(C)cc3)COC(Oc3ccc(C)cc3)CO2)cc1                                                              4000                 2 C~C, C–C, 7 C–H and 7 C–O  C7H6O, C7H7, C2H4O2, C4H4, C3H2O and 5 other small pieces

---

| SMILES | first breaks at (K) | bonds broken | pieces |
| --- | --- | --- | --- |
| O=Cc1cc(C(=O)NCC(=O)OC2CC2)c2ccc3c(SSC(F)(F)F)c([SiH2]/C=C/C(=O)O)cc4ccc1c2c43 | 4000 | C–C, 2 C–H, C–N, C–O and C–S | C21H14NO4S2Si, C3H4O, C2HO, CF3 and H |
| c1c(C2CC2)c(C2CC2)c(C2CC2)c(C2CC2)c1C1CC1 | 4000 | C~C and 6 C–C | C16H16, 2 C2H4 and CH2 |
| CNNOOOC(=O)C1CC12CC2NC#N | 1000 | C–C, N–O and O–O | C6H7N2, CH5N2, CO2 and O2 |
| N#Cc1ccc(C2CC23CC3c2ccc(C#N)cc2)cc1 | 4000 | C–C and 2 C–H | C19H13N2 and H |
| O=CC1CCCC(C=O)C1 | 4000 | 2 C–C and C–H | C7H11O, CO and H |
| P/N=N/SC(S/N=N/P)S/N=N/P | 1800 | C–S, 3 N–P and 3 N–S | CHS3, 3 H2P and 3 N2 |
| NC1CCCC(N)C1 | 4000 | 2 C–C and C–H | C4H8N and C2H6N |
| BSC12CC3(SB)CC(SB)(C1)CC(SB)(C2)C3 | 4000 | B–H, C–C, 2 C–H and 4 C–S | C10H10, BH3S, 2 BH2S, BHS and 2 H |

---

SMILES	first breaks at (K)	bonds broken	pieces
BC(F)(F)C1CCCC(C(B)(F)F)C1	3200	3 B–H, 3 C–F and C–H	C8H13B2F4 and H
CC(C)(C#CS)C#Cc1cc2ccc3c(C#CC(C)(C)C#CS)ccc4ccc(c1C#CC(C)(C)C#CS)c2c43	3200	C–C and C–H	C35H26S2 and C2H2S
CC(C)(C)C12C3C4C5C3C1C5(C(=O)[SiH2]Br)C42	4000	8 C–C, 2 C–H, C–Si and Si–H	C10H10, 2 CH3, SiHBr and CO
CC(C)([SiH3])[Si](C#N)(C=O)CNNO	3200	C–C	C5H12N3O2Si2 and CH3
BrSSC#C[SiH]1O[SiH](C2CCCCC2)O[SiH](C2CC2)O1	3200	C–C, C–Si and S–S	C5H8O3SSi3, C6H11 and SBr
O=C(O)[SiH2]c1ccc(-c2ccc(C34CC(ONNCC(F)(F)F)(C3)C4)cc2)cc1	2500	C–C and N–O	C18H17O3Si and C2H4F3N2
SNNCP1(CNNS)=N[PH2]=N[PH2]=N1	3200	2 C–P, N–H and 2 N–S	P3H4N3, CH4N2, CH3N2, H2S (hydrogen sulfide) and HS
BC12CC(CC34CC5CC(CC(C)(C5)C3)C4)(C1)C2	4000	8 C–C and C–H	C6H9, C5H8, C3H6B and C3H4

---

| SMILES | first breaks at (K) | bonds broken | pieces |
| --- | --- | --- | --- |
| BOC(=O)BC12CC3(B/C=C/N=[N+]=[N-])CC(S[SiH3])(C1)CC(C14CC(C#CC(=O)O)(C1)C4)(C3)C2 | 1800 | B–C, B–H and C–O | C20H27B2N3O2SSi, BHO and CO (carbon monoxide) |
| BrC1CC(Br)CC(Br)C1 | 3200 | Br–C and C–H | C6H8Br2 and HBr (hydrogen bromide) |
| Oc1cc2ccc(O)c(O)c2cc1O | none up to 4000 | none | C10H8O4 |
| NC(=O)OC(=O)C12CC(C(=O)OC(N)=O)(C1)C2 | 4000 | 5 C–C, C–H, 2 C–N and 2 C–O | C3H4, 2 H2N, 2 CO2, C2H, 2 CO (carbon monoxide) and H |
| NC[SiH2][SiH](C(=O)O[N+](=O)[O-])C12CC(C(=O)NSF)(C1)C2 | 1800 | C–Si and N–O | C7H14FN2OSSi2, CO2 (carbon dioxide) and NO2 |
| O=[N+]([O-])N[SiH2]BC1CCCCC1 | 3200 | B–Si, N–N and Si–H | C6H13B, SiH2N and NO2 |
| COc1ccc(C=C[SiH]2O[SiH](C=Cc3ccc(OC)cc3)O[SiH](C=Cc3ccc(OC)cc3)O2)cc1 | 3200 | C–O | C26H27O6Si3 and CH3 |
| O=C/N=N/NNC#Cc1cc2ccc3c(C#CNN/N=N/C=O)cc(C#CNN/N=N/C=O)c4ccc(c1)c2c34 | 1800 | C–N and N–N | C24H15N10O2, CHO and N2 (nitrogen) |
| BOC(=O)N1B(Cl)N(Bc2ccccc2)B([N+](=O)[O-])N(CBr)B1N=Nc1ccc(C2CCCCC2)cc1 | 2500 | B–N and N=O | C20H25B5BrClN5O3 and NO |
| CC(C)(S)/C=C/OC12CC(OSC(=O)Br)(C1)C2 | 2500 | Br–C and C–S | C10H15O2S2, CO and Br |
| c1ccc([SiH2]C23CC4CC(C2)CC([SiH2]c2ccccc2)(C4)C3)cc1 | 4000 | C–C, C–H and C–Si | C16H20Si, C6H7Si and H |
| N#CNN[PH]1=N[PH2]=N[PH](CC2CC2)=N1 | 3200 | C–C, C–H, N–N and P–H | C4H12N4P3 and CHN2 |
| CNC(=O)OO[SiH2]C(C#CC(C)(C)PF)(OOOOOC=O)C(F)(F)/C=C/C#C[SiH3] | 1000 | 2 O–O | C13H18F3NO5PSi2, CHO2 and O2 (oxygen) |
| CC(C)(Cl)NC(=O)C12CC3CC(N[N+](=O)[O-])(C1)CC(C14CC(C=O)(C1)C4)(C3)C2 | 3200 | 2 C–C, C–Cl and C–H | C20H27N3O4 and HCl (hydrogen chloride) |
| CC(C)(C)CNN[SiH](C=CC(=O)C12CC3CC(CC(C3)C1)C2)C(=O)OC(C)(C)O | 3200 | 2 C–C and C–H | C21H35N2O4Si and CH3 |
| CNNP1(NNNN[SiH3])=NP(CC(C)(C)C23CC4CC(CC(C4)C2)C3)(C(F)(F)PC(C)(C)C)=N[PH]([N+](=O)[O-])=N1 | 3200 | N–H, 2 N–N and 2 N–P | C19H36F2N4P4, CH4N2, SiH4N, H2N2 and NO2 |
| FC(F)(F)SS[SiH2]SSC(F)(F)F | none up to 4000 | none | C2H2F6S4Si |
| C/C=C/BC(=O)C1CC12CC2OC#N | 3200 | B–C, 2 C–C, C–H and C–O | C9H11BO, CNO and H |
| BrSOSC(SOSBr)(SOSBr)SOSBr | 1800 | C–S and 4 O–S | CS4 and 4 SBrO |
| O=C(O)C1CC(C[N+](=O)[O-])CC(C(=O)NP[SiH3])C1 | 3200 | 3 C–C and C–N | C3H8NOPSi, C3H4O2, C3H5 and NO2 |

---

| SMILES | first breaks at (K) | bonds broken | pieces |
| --- | --- | --- | --- |
| O=C(O)BCS(=O)(=O)O | 1800 | B–C and C–O | CH5BO4S and CO (carbon monoxide) |
| CNNc1ccc2c(c1)C1(NN=[N+]=[N-])c3ccc(C(F)(F)C#CC(F)(F)C#N)cc3C2(S)c2ccc(C#CC34CC5CC(CC(C5)C3)C4)cc21 | 2500 | C–N, N=N and N–H | C38H31F4N3S and 2 N2 |
| FBON=NC12CC(S)(C1)C2 | 1800 | C–C, C–N and N–O | C5H7S, BHOF and N2 |
| O=C(C=CC12CC3CC(C(=O)OOF)(C1)CC(C(=O)OC(=O)OO)(C3)C2)NNBr | 2500 | Br–N, C–N, N–H and O–O | C16H16O8, HN2, OF and HBr |
| FC(F)(F)SS[SiH2]N([SiH2]SSC(F)(F)F)[SiH2]SSC(F)(F)F | 4000 | 2 C–F, C–S, N–Si, 6 Si–H, 2 S–S and S–Si | Si3NS2F, CHF3S, CF2S, CF2 (difluorocarbene), S2 and 4 other small pieces |
| FC12CC(NNNNC34CC5CC(NNNNC67CC(F)(C6)C7)(C3)CC(NNNNC36CC(F)(C3)C6)(C5)C4)(C1)C2 | 2500 | 3 C–C and 2 N–N | C15H28FN9, C5H8FN2 and C5H7FN |
| C=CC1CC12CC2[N+](=O)[O-] | 3200 | 3 C–C, C–H, C–N and N–O | C5H6, C2H3O and NO |
| C=CNC(=O)BC12CC(BC(=O)NC=C)(C1)C2 | 4000 | 3 B–C, B–H, 4 C–C, 3 C–H and 2 C–N | C5H6B, C2H6BN, C2H4N and 2 CO |
| O=C(O)C12CC(SSC(F)(F)C(=O)OC(F)(F)F)(C1)C2 | 3200 | C–S | C6H7O2S2 and C3F5O2 |
| c1cc([SiH2]C2CC2)c([SiH2]C2CC2)cc1[SiH2]C1CC1 | 4000 | 3 C~C, C–C, 3 C–Si and 2 Si–H | C10H17Si2, C3H5Si and C2H2 |
| N#CB/C=C/N[PH]1=N[PH2]=NP(N/C=C/BC#N)(N/C=C/BC#N)=N1 | 4000 | B–H, C=C, 2 C–H and 2 N–P | C3H7BN5P3, C3H3BN2, CH3N, C2HBN and H |
| O=C(c1ccccc1)[PH]1=N[PH](C(=O)c2ccccc2)=NP(C(=O)c2ccccc2)(C(=O)c2ccccc2)=N1 | 3200 | 4 C–P, 2 N=P and P–H | C7H6O, 3 C7H5O, P2N2 and PHN |
| O=CNC(=O)OO[SiH](OOC(=O)NC=O)[SiH](OOC(=O)NC=O)OOC(=O)NC=O | 3200 | 2 C–H, 2 C–N, 3 O–O and Si–H | C4H6N2O10Si2, C2H2NO3, CO2, H2N and CO (carbon monoxide) |
| C=CCC1CC(C=CSSNF)CC(C23CC(C#CC(=O)NF)(C2)C3)C1 | 2500 | F–N and N–H | C19H23FN2OS2 and HF (hydrogen fluoride) |
| CC(C)(C)NC(=O)C(F)C(F)(F)F | 3200 | 2 C–C and C–N | C3H7N, C2HF4, CH3 and CO |
| C=CC12CC(PSSC34CC5CC(CC(CO)(C5)C3)C4)(C1)C2 | 2500 | C–C and P–S | C11H17OS2 and C7H10P |
| O=C(NC(=O)OC(=O)O)Nc1csc(NC(=O)NC(=O)OC(=O)O)c1NC(=O)NC(=O)OC(=O)O | 1800 | C–O and O–H | C12H10N6O13S and CO2 (carbon dioxide) |
| CONC(=O)OC(=O)OOc1cc2ccc3ccc(OOC(=O)OC(=O)NOC)c4ccc(c1OOC(=O)OC(=O)NOC)c2c34 | 1000 | 3 O–O | C16H7O3 and 3 C3H4NO5 |
| CC(C)(C#N)OC(=O)C(F)(F)c1ccc(C(=O)O)c([N+](=O)[O-])c1 | 3200 | 2 C–C, C–F, C–H and C–N | C8H4FO2, C4H5FO2, CHN and NO2 |
| CC(C)(C)NOC12C3C4C1(ONC(C)(C)C)C1(ONC(C)(C)C)C2C3(ONC(C)(C)C)C41ONC(C)(C)C | 2500 | 2 C–C and 3 N–O | C16H23N2O5 and 3 C4H10N |